Relaxed molecules: computed positions (Å); atoms in no particular order

Positions:
C1 1.19 0.73 -0.29
O2 -2.26 -1.15 0.93
H3 1.76 0.48 0.61
H4 0.80 1.74 -0.17
H5 0.24 -1.88 -0.56
Si6 -0.18 -0.48 -0.53
H7 1.86 0.71 -1.14
H8 -1.08 -0.15 -1.65
O9 -1.04 0.39 1.86
N10 -1.29 -0.39 0.95

Bonds of each atom but hydrogen, with their lengths:
C1: H3 1.09, H4 1.09, Si6 1.84, H7 1.08
O2: N10 1.23
Si6: C1 1.84, H5 1.46, H8 1.47, N10 1.85
O9: N10 1.22
N10: O2 1.23, Si6 1.85, O9 1.22

Double bond: O9=N10

SMILES: C[SiH2][N+](=O)[O-]

Atoms in the order of the SMILES: C1, Si6, N10, O9, O2


Positions:
H1 3.43 -0.93 0.93
C2 1.60 -1.59 0.01
H3 2.13 -2.12 -0.77
H4 2.85 -2.51 1.50
H5 1.35 0.54 0.30
C6 -2.41 2.71 -1.80
H7 -0.52 -0.78 -1.69
H8 -1.79 0.88 -2.75
C9 2.54 -1.51 1.20
H10 -0.78 -0.75 1.34
H11 -1.80 -1.65 0.21
H12 1.70 0.12 -1.37
C13 -1.06 1.03 -0.73
N14 -2.41 3.51 -0.73
H15 0.35 -2.88 1.29
C16 -0.80 -1.26 0.37
C17 -0.35 -0.29 -0.73
C18 -1.74 3.07 0.34
C19 0.28 -2.34 0.35
O20 1.85 -0.86 2.27
H21 -1.76 3.72 1.20
H22 -0.54 1.58 1.30
H23 0.06 -3.07 -0.43
H24 -2.95 3.07 -2.67
C25 1.16 -0.20 -0.48
H26 2.43 -0.81 3.02
C27 -1.75 1.48 -1.85
C28 -1.06 1.86 0.39

Bonds of each atom but hydrogen, with their lengths:
C2: H3 1.08, C9 1.52, C19 1.56, C25 1.54
C6: N14 1.34, H24 1.09, C27 1.40
C9: H1 1.10, C2 1.52, H4 1.09, O20 1.43
C13: C17 1.50, C27 1.39, C28 1.39
N14: C6 1.34, C18 1.34
C16: H10 1.10, H11 1.09, C17 1.53, C19 1.53
C17: H7 1.09, C13 1.50, C16 1.53, C25 1.53
C18: N14 1.34, H21 1.08, C28 1.39
C19: C2 1.56, H15 1.09, C16 1.53, H23 1.09
O20: C9 1.43, H26 0.95
C25: C2 1.54, H5 1.09, H12 1.09, C17 1.53
C27: C6 1.40, H8 1.08, C13 1.39
C28: C13 1.39, C18 1.39, H22 1.08

Aromatic bonds: C6:N14, C6:C27, C13:C27, C13:C28, N14:C18, C18:C28

SMILES: OC[C@H]1CC[C@@H](c2ccncc2)C1

Atoms in the order of the SMILES: O20, C9, C2, C19, C16, C17, C13, C27, C6, N14, C18, C28, C25